Enthalpies of isomers of C7H10N2O2, computed (gas phase, 298.15 K, from a machine-learned potential, ±0.5 kcal/mol):

isomer: ΔH relative to the lowest isomer listed (kcal/mol)
NC(=O)[C@@H](N)Cc1ccco1: 0.0
CC(=O)C[C@@](N)(C#N)[C@H]1CO1: 36.4
NC/C(Cc1ccco1)=N\O: 53.6
CC#C/C(CNC(C)=O)=N\O: 62.1